Conformers (computed, gas phase, atoms numbered as in the SMILES, hydrogens last, ±0.004 eV)

O=C(O)C/C=C/c1cccc(-c2ccco2)c1:

conformer	shape	energy above the lowest (eV)
1	O1-C2-O3-H18 1°; O1-C2-C4-C5 15°; C2-C4-C5-C6 130°; C5-C6-C7-C8 18°; C10-C11-C12-C13 1°	0.000
2	O1-C2-O3-H18 -1°; O1-C2-C4-C5 -15°; C2-C4-C5-C6 -131°; C5-C6-C7-C8 -14°; C10-C11-C12-C13 175°	0.002
3	O1-C2-O3-H18 1°; O1-C2-C4-C5 17°; C2-C4-C5-C6 129°; C5-C6-C7-C8 6°; C10-C11-C12-C13 176°	0.002
4	O1-C2-O3-H18 -1°; O1-C2-C4-C5 121°; C2-C4-C5-C6 -115°; C5-C6-C7-C8 166°; C10-C11-C12-C13 -177°	0.019

O=C(/C=C/[N+](=O)[O-])Cc1ccc(F)cc1:

conformer	shape	energy above the lowest (eV)
1	O1-C2-C3-C4 -1°; C3-C4-N5-O6 1°; O1-C2-C8-C9 -114°; C2-C8-C9-C10 -112°	0.000
2	O1-C2-C3-C4 -3°; C3-C4-N5-O6 1°; O1-C2-C8-C9 -115°; C2-C8-C9-C10 -116°	0.000
3	O1-C2-C3-C4 176°; C3-C4-N5-O6 0°; O1-C2-C8-C9 -106°; C2-C8-C9-C10 -129°	0.024
4	O1-C2-C3-C4 3°; C3-C4-N5-O6 -2°; O1-C2-C8-C9 -3°; C2-C8-C9-C10 84°	0.049

O=C(/C=C\[N+](=O)[O-])Cc1ccc(F)cc1:

conformer	shape	energy above the lowest (eV)
1	O1-C2-C3-C4 -108°; C3-C4-N5-O6 -173°; O1-C2-C8-C9 -165°; C2-C8-C9-C10 77°	0.000
2	O1-C2-C3-C4 -103°; C3-C4-N5-O6 1°; O1-C2-C8-C9 -106°; C2-C8-C9-C10 70°	0.001

CO[C@](O)(CN)CC(C)=O:

conformer	shape	energy above the lowest (eV)
1	C1-O2-C3-O4 54°; O2-C3-O4-H14 78°; O2-C3-C5-N6 -54°; C3-C5-N6-H17 61°; O2-C3-C7-C8 -58°; hydrogen bond O4-H···O10 1.93 Å	0.000
2	C1-O2-C3-O4 54°; O2-C3-O4-H14 77°; O2-C3-C5-N6 -175°; C3-C5-N6-H17 -180°; O2-C3-C7-C8 -62°; hydrogen bond O4-H···O10 1.87 Å	0.006
3	C1-O2-C3-O4 56°; O2-C3-O4-H14 77°; O2-C3-C5-N6 -50°; C3-C5-N6-H17 -74°; O2-C3-C7-C8 -57°; hydrogen bond O4-H···O10 1.94 Å	0.035
4	C1-O2-C3-O4 -48°; O2-C3-O4-H14 139°; O2-C3-C5-N6 -175°; C3-C5-N6-H17 174°; O2-C3-C7-C8 -169°; hydrogen bond O4-H···O10 1.82 Å	0.045

C[S@](=O)[C@H](O)CC(=O)CC#N:

conformer	shape	energy above the lowest (eV)
1	C1-S2-C4-O5 -93°; S2-C4-O5-H16 -71°; S2-C4-C6-C7 54°; C4-C6-C7-O8 38°; C6-C7-C9-C10 -46°; hydrogen bond O5-H···O8 2.08 Å	0.000
2	C1-S2-C4-O5 70°; S2-C4-O5-H16 37°; S2-C4-C6-C7 -175°; C4-C6-C7-O8 85°; C6-C7-C9-C10 -52°; hydrogen bond O5-H···O3 2.00 Å	0.015
3	C1-S2-C4-O5 69°; S2-C4-O5-H16 37°; S2-C4-C6-C7 -65°; C4-C6-C7-O8 -19°; C6-C7-C9-C10 -62°; hydrogen bond O5-H···O3 2.00 Å	0.062
4	C1-S2-C4-O5 -67°; S2-C4-O5-H16 178°; S2-C4-C6-C7 -177°; C4-C6-C7-O8 -11°; C6-C7-C9-C10 175°; hydrogen bond O5-H···O8 2.12 Å	0.117

C[S@](=O)[C@@H](O)CC(=O)CC#N:

conformer	shape	energy above the lowest (eV)
1	C1-S2-C4-O5 34°; S2-C4-O5-H16 89°; S2-C4-C6-C7 -74°; C4-C6-C7-O8 -50°; C6-C7-C9-C10 43°; hydrogen bond O5-H···O8 1.86 Å	0.000
2	C1-S2-C4-O5 77°; S2-C4-O5-H16 31°; S2-C4-C6-C7 71°; C4-C6-C7-O8 8°; C6-C7-C9-C10 -34°; hydrogen bond O5-H···O3 1.92 Å	0.044
3	C1-S2-C4-O5 73°; S2-C4-O5-H16 34°; S2-C4-C6-C7 -166°; C4-C6-C7-O8 133°; C6-C7-C9-C10 -40°; hydrogen bond O5-H···O3 1.98 Å	0.051
4	C1-S2-C4-O5 78°; S2-C4-O5-H16 30°; S2-C4-C6-C7 72°; C4-C6-C7-O8 10°; C6-C7-C9-C10 -173°; hydrogen bond O5-H···O3 1.91 Å	0.079
5	C1-S2-C4-O5 -6°; S2-C4-O5-H16 80°; S2-C4-C6-C7 -66°; C4-C6-C7-O8 -39°; C6-C7-C9-C10 174°; hydrogen bond O5-H···O8 1.92 Å	0.085